Computed geometry of N#Cc1cc2c(cc1CN)CS[C@@](S)(/C=N\O)C2(N)N, C12H15N5OS2 (gas phase, Å, at the energy minimum)

Rotational constants (GHz): 0.555, 0.183, 0.158

35
N#Cc1cc2c(cc1CN)CS[C@@](S)(/C=N\O)C2(N)N
H -0.783 -1.042 2.209
O -1.109 -4.357 1.482
H 0.353 0.725 -2.558
C 0.142 0.261 0.783
H -0.899 5.107 2.299
N -0.484 4.225 2.035
H 2.492 -0.842 -1.995
C 0.222 -0.737 1.908
H 0.501 4.290 2.255
C 0.337 -0.063 -0.566
H -1.665 -1.917 -0.500
H 0.324 -4.912 -0.030
C 0.416 -2.570 -0.069
H -0.098 4.692 -0.026
C -0.666 4.002 0.606
H -1.719 4.170 0.371
H -0.337 1.818 2.184
C 0.203 0.955 -1.513
C 0.788 -1.440 -1.083
C -0.312 2.590 0.210
H -1.805 -4.837 1.936
C -0.180 1.575 1.141
H -0.797 -1.585 -2.389
H 0.471 -2.570 -2.728
H 0.693 -0.275 2.775
N -0.341 4.093 -2.955
N 2.225 -1.521 -1.295
C -0.238 3.266 -2.151
S 1.166 -4.113 -0.695
H 2.721 -1.323 -0.435
N 0.212 -1.647 -2.400
C -1.083 -2.648 0.049
C -0.114 2.256 -1.138
S 1.192 -2.208 1.538
N -1.829 -3.416 0.747